Calculated positions (Å) and forces (eV/Å, ±0.009), a distorted molecule. Atoms in the order of the SMILES, hydrogens last

**C/C(=C/c1ccccc1)Oc1ccccc1**

Energy above the relaxed shape: 0.383 eV

atom	x (Å)	y (Å)	z (Å)	Fx (eV/Å)	Fy (eV/Å)	Fz (eV/Å)
C1	1.947	-2.335	-0.236	0.009	0.028	0.027
C2	0.832	-1.467	0.247	-0.014	-0.036	-0.051
C3	-0.450	-1.846	0.325	-0.007	-0.009	0.008
C4	-1.632	-1.100	0.766	-0.008	0.033	0.009
C5	-1.623	0.235	1.195	0.023	-0.013	-0.007
C6	-2.803	0.859	1.577	0.006	0.018	0.003
C7	-4.015	0.177	1.545	0.020	-0.033	-0.008
C8	-4.038	-1.148	1.124	0.016	0.009	-0.007
C9	-2.860	-1.773	0.740	-0.009	-0.031	-0.014
O10	1.242	-0.230	0.712	-0.087	-0.006	-0.281
C11	1.660	0.692	-0.216	1.152	0.894	2.124
C12	1.338	0.723	-1.515	-3.978	-5.098	-2.127
C13	1.709	1.644	-2.416	1.125	2.038	-0.840
C14	2.505	2.685	-1.956	0.188	0.373	-0.247
C15	2.873	2.724	-0.614	-0.022	-0.018	0.011
C16	2.455	1.729	0.260	0.162	0.078	0.360
H17	2.470	-1.862	-1.068	-0.002	-0.001	-0.009
H18	1.574	-3.302	-0.559	-0.006	-0.005	-0.007
H19	2.673	-2.482	0.564	-0.007	-0.003	-0.003
H20	-0.646	-2.864	0.012	0.006	-0.003	0.001
H21	-0.695	0.782	1.235	-0.018	-0.003	0.002
H22	-2.774	1.890	1.903	0.000	-0.002	0.002
H23	-4.927	0.670	1.844	-0.022	0.014	0.007
H24	-4.971	-1.693	1.092	0.000	-0.003	0.003
H25	-2.884	-2.805	0.410	-0.006	0.017	0.009
H26	0.636	-0.155	-1.900	1.472	1.819	0.847
H27	1.410	1.607	-3.455	-0.060	-0.144	0.134
H28	2.834	3.459	-2.635	0.030	0.026	0.045
H29	3.490	3.530	-0.244	0.010	0.010	0.000
H30	2.733	1.740	1.304	0.030	0.051	0.014